## Calculated geometry of NC(=O)CCCl, C3H6ClNO (gas phase, Å, at the energy minimum)

Rotational constants (GHz): 4.928, 1.707, 1.602

12
NC(=O)CCCl
N 1.3214 -1.4085 0.4413
C 0.0707 -0.9931 0.1118
O -0.7297 -1.7027 -0.4633
C -0.2972 0.4104 0.5569
C -0.8966 1.1899 -0.5915
Cl 0.3518 1.5416 -1.8235
H 1.6225 -2.2952 0.0783
H 2.0188 -0.7470 0.7229
H -1.0540 0.3058 1.3368
H 0.5534 0.9449 0.9778
H -1.2911 2.1461 -0.2653
H -1.6699 0.6080 -1.0821